**Bonds broken and formed (calculated, isolated molecules, 298.15 K, bond dissociation enthalpies in kJ/mol, from a machine-learned potential, ±2 kJ/mol)**

C=C(CO)COC=CC1CO1 + [H][H] → C=C(CO)CO + C=CC1CO1: ΔH -52 kJ/mol
  broken: O-C in C=C(CO)COC=CC1CO1 425, H-H in [H][H] 435
  formed: O-H in C=C(CO)CO 442, C-H in C=CC1CO1 470

COc1cccc(OC[N+](=O)[O-])c1 + [H][H] → O=[N+]([O-])CO + COc1ccccc1: ΔH -64 kJ/mol
  broken: O-C in COc1cccc(OC[N+](=O)[O-])c1 424, H-H in [H][H] 435
  formed: O-H in O=[N+]([O-])CO 453, C-H in COc1ccccc1 470